Proton affinities (calculated, gas phase, 298.15 K, from a machine-learned potential, ±0.02 eV)

**CC(=O)OC(C)CC#N**

ion formed: atom | proton affinity (eV)
CC(=[OH+])OC(C)CC#N: O | 8.522
CC(=O)OC(C)CC#[NH+]: N | 8.272
CC(=O)[OH+]C(C)CC#N: O | 7.722

**CC(=O)OC(C)CCF**

CC(=[OH+])OC(C)CCF: O | 8.821
CC(=O)[OH+]C(C)CCF: O | 8.248

**CC(=O)OC(C)CCO**

CC(=[OH+])OC(C)CCO: O | 8.855
CC(=O)[OH+]C(C)CCO: O | 8.561

**CC(=O)OC(C)CCl**

CC(=[OH+])OC(C)CCl: O | 8.637
CC(=O)[OH+]C(C)CCl: O | 7.952

**CC(=O)OC(C)CS**

CC(=[OH+])OC(C)CS: O | 8.674
CC(=O)[OH+]C(C)CS: O | 7.965

**CC(=O)OC(C)N**

CC(=O)OC(C)[NH3+]: N | 9.383
CC(=[OH+])OC(C)N: O | 9.066

**CC(=O)OC(C)P(C)C**

CC(=O)OC(C)[PH+](C)C: P | 9.836
CC(=[OH+])OC(C)P(C)C: O | 8.948
CC(=O)[OH+]C(C)P(C)C: O | 8.087

**CC(=O)OC(C)S(C)=O**

CC(=O)OC(C)S(C)=[OH+]: O | 9.474

**CC(=O)OC(C)[SiH3]**

CC(=[OH+])OC(C)[SiH3]: O | 8.665
CC(=O)[OH+]C(C)[SiH3]: O | 7.875

**CCCC(C)OC(C)=O**

CCCC(C)OC(C)=[OH+]: O | 8.778
CCCC(C)[OH+]C(C)=O: O | 8.035